Calculated enthalpies of isomers (isolated molecules, 298.15 K)

**C6H6F3NO2 (±0.9 kJ/mol)**

{"isomer": "FC(F)(F)O/N=C/C=C/[C@H]1CO1", "relative_enthalpy_kj_per_mol": 0.0}
{"isomer": "FC(F)(F)O/N=C\\C=C/[C@H]1CO1", "relative_enthalpy_kj_per_mol": 11.2}
{"isomer": "FC(F)(F)O/N=C\\C=C\\[C@H]1CO1", "relative_enthalpy_kj_per_mol": 2.6}
{"isomer": "FC(F)(F)O/N=C/C=C\\[C@H]1CO1", "relative_enthalpy_kj_per_mol": 8.0}

**C6H13ClO2 (±1.7 kJ/mol)**

{"isomer": "CCC[C@](O)(CCl)OC", "relative_enthalpy_kj_per_mol": 59.3}
{"isomer": "CC(C)[C@H](O)[C@H](O)CCl", "relative_enthalpy_kj_per_mol": 32.7}
{"isomer": "CO[C@H](Cl)CCCCO", "relative_enthalpy_kj_per_mol": 89.9}
{"isomer": "CC(C)COCOCCl", "relative_enthalpy_kj_per_mol": 98.6}
{"isomer": "CC(C)(C)C(O)(O)CCl", "relative_enthalpy_kj_per_mol": 0.0}

**C5H7NO3 (±0.8 kJ/mol)**

{"isomer": "C=CCC(=O)O/N=C\\O", "relative_enthalpy_kj_per_mol": 0.0}
{"isomer": "C=CCC(=O)O/N=C/O", "relative_enthalpy_kj_per_mol": 12.7}

**C8H10NO2PS (±2 kJ/mol)**

{"isomer": "CP(C)OC(=O)c1ccncc1S", "relative_enthalpy_kj_per_mol": 0.0}
{"isomer": "CS[P@H]Cc1ccc([N+](=O)[O-])cc1", "relative_enthalpy_kj_per_mol": 302.8}

**C7H11F2NO3 (±1 kJ/mol)**

{"isomer": "CO/C(COC(C)=O)=N/CC(F)F", "relative_enthalpy_kj_per_mol": 0.0}
{"isomer": "CO/C(COC(C)=O)=N\\CC(F)F", "relative_enthalpy_kj_per_mol": 14.3}

**C6H12N3PS (±2 kJ/mol)**

{"isomer": "CCC[P@](C)n1cnnc1S", "relative_enthalpy_kj_per_mol": 60.6}
{"isomer": "CSc1nc(C)nn1P(C)C", "relative_enthalpy_kj_per_mol": 0.0}

**C5H11NO3 (±0.8 kJ/mol)**

{"isomer": "NC[C@H](O)[C@@H](O)[C@H]1CO1", "relative_enthalpy_kj_per_mol": 2.9}
{"isomer": "NC[C@H](O)[C@H](O)[C@H]1CO1", "relative_enthalpy_kj_per_mol": 0.8}
{"isomer": "NC[C@H](O)[C@@H](O)[C@@H]1CO1", "relative_enthalpy_kj_per_mol": 1.3}
{"isomer": "NC[C@H](O)[C@H](O)[C@@H]1CO1", "relative_enthalpy_kj_per_mol": 0.0}

**C9H7F2N (±2 kJ/mol)**

{"isomer": "F/C=C/C=N/c1ccc(F)cc1", "relative_enthalpy_kj_per_mol": 83.5}
{"isomer": "FC(F)C#CCc1ccncc1", "relative_enthalpy_kj_per_mol": 159.7}
{"isomer": "N#C[C@H](F)Cc1ccc(F)cc1", "relative_enthalpy_kj_per_mol": 19.1}
{"isomer": "N#CC[C@H](F)c1ccc(F)cc1", "relative_enthalpy_kj_per_mol": 0.0}